Calculated positions (nm) and forces (kJ/mol/nm, ±9), distorted molecules. Atoms in the order of the SMILES, hydrogens last

**COP(=O)(OC)OCc1ccc(Cl)cc1**

Energy above the relaxed shape: 695.6 kJ/mol

atom x y z Fx Fy Fz
C1 0.0554 0.1737 -0.4052 1385 193 -2711
O2 0.0904 0.0721 -0.3039 4078 994 -11908
P3 0.0393 0.0837 -0.1771 -3791 2246 16085
O4 -0.1009 0.1174 -0.1435 716 -268 -1370
O5 0.1376 0.1980 -0.0880 91 -3241 -9097
C6 0.1062 0.2422 0.0287 -4624 -7997 3594
O7 0.0883 -0.0484 -0.1047 -109 -1298 -164
C8 -0.0034 -0.1624 -0.0741 -5274 9120 2563
C9 -0.0406 -0.1477 0.0876 514 -1009 -6829
C10 -0.1385 -0.0675 0.1266 -2972 4936 -220
C11 -0.1753 -0.0418 0.2598 11841 -10467 -2066
C12 -0.0997 -0.1380 0.3424 40 -232 159
Cl13 -0.1452 -0.1383 0.5143 463 -151 -607
C14 0.0088 -0.2427 0.2944 -4443 3159 4300
C15 0.0181 -0.2406 0.1621 4751 -3071 419
H16 0.1018 0.2763 -0.3919 -287 -1487 588
H17 0.0949 0.1360 -0.5097 -767 438 2281
H18 -0.0520 0.1846 -0.4103 -144 -170 204
H19 0.1727 0.3003 0.0560 5382 6281 2639
H20 0.0044 0.2614 0.0440 -1325 984 233
H21 0.1300 0.1465 0.0976 -827 1733 -196
H22 0.0345 -0.2458 -0.0967 3403 -5996 -1463
H23 -0.0972 -0.1428 -0.1414 1405 -533 1479
H24 -0.1887 0.0099 0.0588 933 -1594 185
H25 -0.2486 0.0050 0.2812 -8599 5941 3220
H26 0.0518 -0.3107 0.3711 -301 695 -882
H27 0.1058 -0.3062 0.1291 -1539 796 -439

Bond to hydrogen, length, relaxed length, force on H away from its neighbour:
C1–H16 0.1134 0.1087 -1394
C1–H17 0.1179 0.1083 -2419
C1–H18 0.1081 0.1088 116
C6–H19 0.0924 0.1083 8600
C6–H20 0.1047 0.1088 1503
C6–H21 0.1203 0.1088 -1654
C8–H22 0.0944 0.1087 7017
C8–H23 0.1171 0.1088 -2065
C10–H24 0.1145 0.1082 -1596
C11–H25 0.0896 0.1080 10912
C14–H26 0.1112 0.1080 -1150
C15–H27 0.1144 0.1081 -1510

**CO[C@](O)(CCCO)c1ccc([N+](=O)[O-])cc1**

Energy above the relaxed shape: 55.0 kJ/mol

atom x y z Fx Fy Fz
C1 0.1453 -0.1111 -0.1800 851 -424 -194
O2 0.0836 0.0107 -0.1501 610 1065 -1047
C3 -0.0258 0.0089 -0.0655 -164 -1527 538
O4 -0.1223 -0.0835 -0.1147 174 890 282
C5 -0.0770 0.1513 -0.0553 945 563 1397
C6 -0.0901 0.2306 -0.1833 -714 1346 9
C7 -0.2074 0.1901 -0.2721 865 -251 -401
O8 -0.1805 0.0635 -0.3342 254 -61 -340
C9 0.0201 -0.0411 0.0730 -1827 -954 -143
C10 -0.0621 -0.1350 0.1440 2277 1532 386
C11 -0.0210 -0.1743 0.2704 270 -111 -668
C12 0.1015 -0.1303 0.3233 -1758 251 -1566
N13 0.1395 -0.1732 0.4504 1382 -982 2962
O14 0.2477 -0.1310 0.4957 -863 -226 -455
O15 0.0680 -0.2524 0.5140 279 674 -805
C16 0.1788 -0.0409 0.2552 -1044 355 -1999
C17 0.1376 0.0045 0.1272 -547 -1228 1755
H18 0.1925 -0.1531 -0.0922 238 -107 292
H19 0.2229 -0.0938 -0.2563 -350 196 373
H20 0.0785 -0.1860 -0.2181 -589 -158 -203
H21 -0.1537 -0.0404 -0.1969 -82 -389 31
H22 -0.0014 0.2051 0.0102 -854 -496 -656
H23 -0.1700 0.1462 0.0037 190 170 -332
H24 0.0070 0.2324 -0.2387 -832 -25 306
H25 -0.1164 0.3368 -0.1546 584 -865 -166
H26 -0.2996 0.1757 -0.2146 228 223 -201
H27 -0.2189 0.2644 -0.3520 -314 -48 305
H28 -0.0933 0.0718 -0.3765 -497 -140 213
H29 -0.1499 -0.1702 0.0992 -997 -416 -410
H30 -0.0785 -0.2459 0.3232 -351 -402 558
H31 0.2665 -0.0054 0.2958 1648 579 822
H32 0.1947 0.0723 0.0725 984 968 -642

Bond to hydrogen, length, relaxed length, force on H away from its neighbour:
C1–H18 0.1082 0.1090 382
C1–H19 0.1102 0.1086 -474
C1–H20 0.1073 0.1089 549
O4–H21 0.0980 0.0974 -171
C5–H22 0.1136 0.1091 -1182
C5–H23 0.1103 0.1093 -346
C6–H24 0.1118 0.1092 -875
C6–H25 0.1131 0.1092 -990
C7–H26 0.1096 0.1089 -327
C7–H27 0.1097 0.1092 -222
O8–H28 0.0973 0.0961 -550
C10–H29 0.1047 0.1078 1152
C11–H30 0.1059 0.1079 740
C16–H31 0.1030 0.1078 1928
C17–H32 0.1042 0.1081 1507

**FC(F)(F)OCBr**

Energy above the relaxed shape: 33.8 kJ/mol

atom x y z Fx Fy Fz
F1 0.1308 -0.0183 0.1319 307 -155 720
C2 0.0829 0.0712 0.0450 1140 1544 3341
F3 0.1793 0.1550 0.0135 497 503 248
F4 -0.0138 0.1377 0.1074 -255 424 588
O5 0.0440 0.0170 -0.0599 -2700 -3319 -5393
C6 -0.0642 -0.0801 -0.0552 469 840 606
Br7 -0.2383 0.0010 -0.0825 259 -27 -8
H8 -0.0653 -0.1259 0.0429 -52 -65 -17
H9 -0.0521 -0.1531 -0.1339 336 255 -84

Bond to hydrogen, length, relaxed length, force on H away from its neighbour:
C6–H8 0.1083 0.1083 13
C6–H9 0.1080 0.1080 -73

**c1csc([C@H]2CO2)c1**

Energy above the relaxed shape: 192.2 kJ/mol

atom x y z Fx Fy Fz
C1 -0.0769 0.2042 0.0304 1951 1645 1144
C2 0.0546 0.2407 0.0799 -5863 -79 -1467
S3 0.1573 0.1185 0.0694 1641 -3325 -1018
C4 0.0338 0.0139 -0.0123 7535 -3416 1452
C5 0.0590 -0.1256 -0.0473 6340 -401 -1807
C6 -0.0030 -0.2421 0.0035 862 -1976 -1264
O7 -0.0211 -0.1991 -0.1342 -1455 658 108
C8 -0.0744 0.0727 -0.0192 -9511 2908 -2444
H9 -0.1632 0.2712 0.0348 456 -291 -160
H10 0.0695 0.3365 0.1134 858 1734 914
H11 0.1784 -0.1507 -0.0795 -2869 1136 1061
H12 -0.0830 -0.2284 0.0674 -1655 -97 1024
H13 0.0505 -0.3377 -0.0028 -197 472 871
H14 -0.1654 0.0244 -0.0795 1908 1032 1588

Bond to hydrogen, length, relaxed length, force on H away from its neighbour:
C1–H9 0.1093 0.1078 -545
C2–H10 0.1026 0.1077 2043
C5–H11 0.1262 0.1085 -3211
C6–H12 0.1033 0.1082 1902
C6–H13 0.1097 0.1082 -557
C8–H14 0.1194 0.1078 -2674

**C[C@H](O)/C=C/C(=O)C(N)=O**

Energy above the relaxed shape: 232.6 kJ/mol

atom x y z Fx Fy Fz
C1 0.2366 -0.0150 -0.1928 453 357 -3665
C2 0.1987 -0.0772 -0.0650 -178 -3224 -2082
O3 0.1466 -0.2091 -0.1028 80 -927 3389
C4 0.1053 -0.0052 0.0086 -738 7065 1417
C5 -0.0241 -0.0110 0.0171 -4235 -4792 1228
C6 -0.1187 0.0712 0.1025 -1190 -2944 -2071
O7 -0.0933 0.1772 0.1396 2286 5516 2017
C8 -0.2693 0.0313 0.1269 3255 2442 42
N9 -0.3412 0.1294 0.1801 -1175 -377 254
O10 -0.3016 -0.0723 0.0875 -2541 -4954 -1403
H11 0.1487 -0.0167 -0.2683 877 1015 1586
H12 0.2937 0.0815 -0.1776 -1133 -810 -428
H13 0.3019 -0.0801 -0.2595 -120 396 1524
H14 0.2839 -0.0799 -0.0064 2010 -826 1172
H15 0.1268 -0.2598 -0.0126 569 1550 -2867
H16 0.1316 0.1075 0.0366 499 -2202 -167
H17 -0.0696 -0.1147 -0.0033 365 1638 -222
H18 -0.2985 0.2120 0.2043 1374 1777 450
H19 -0.4372 0.1257 0.2049 -461 -699 -175

Bond to hydrogen, length, relaxed length, force on H away from its neighbour:
C1–H11 0.1159 0.1089 -1713
C1–H12 0.1132 0.1088 -1320
C1–H13 0.1138 0.1087 -1189
C2–H14 0.1034 0.1097 2341
O3–H15 0.1053 0.0960 -3308
C4–H16 0.1191 0.1087 -2013
C5–H17 0.1151 0.1079 -1581
N9–H18 0.0961 0.1004 2252
N9–H19 0.0992 0.1003 428

**C[S@](=O)[C@H](N)C(=O)NCCC(=O)O**

Energy above the relaxed shape: 36.2 kJ/mol

atom x y z Fx Fy Fz
C1 -0.2901 0.2420 0.1914 -224 809 -1095
S2 -0.2007 0.0894 0.1786 367 -587 250
O3 -0.0749 0.1064 0.2592 -306 68 -275
C4 -0.1518 0.1073 -0.0001 845 1816 688
N5 -0.2686 0.1115 -0.0801 -433 1851 -509
C6 -0.0610 -0.0051 -0.0410 2208 -1467 1283
O7 -0.0826 -0.0728 -0.1397 -363 130 -473
N8 0.0490 -0.0325 0.0410 -2569 2817 1190
C9 0.1323 -0.1441 0.0184 527 -304 205
C10 0.2291 -0.1152 -0.0933 641 -595 -648
C11 0.3208 -0.2331 -0.1199 -465 1202 273
O12 0.3189 -0.3351 -0.0579 147 -817 215
O13 0.4076 -0.2075 -0.2192 -11 -10 -24
H14 -0.3287 0.2526 0.2912 -138 -230 364
H15 -0.3747 0.2398 0.1173 874 108 670
H16 -0.2184 0.3251 0.1747 -460 -426 -120
H17 -0.0926 0.2056 0.0003 -607 -1219 -4
H18 -0.2754 0.2058 -0.1247 -121 -1329 469
H19 -0.2595 0.0428 -0.1523 -19 -418 -444
H20 0.0473 0.0155 0.1363 33 -804 -1663
H21 0.0739 -0.2313 -0.0028 -346 -511 -364
H22 0.1814 -0.1648 0.1124 410 -55 60
H23 0.1749 -0.0990 -0.1870 13 258 192
H24 0.2923 -0.0280 -0.0726 -239 -96 -64
H25 0.4626 -0.2860 -0.2241 236 -194 -176

Bond to hydrogen, length, relaxed length, force on H away from its neighbour:
C1–H14 0.1075 0.1087 365
C1–H15 0.1125 0.1086 -1101
C1–H16 0.1110 0.1089 -598
C4–H17 0.1148 0.1094 -1357
N5–H18 0.1045 0.1008 -1391
N5–H19 0.1001 0.1015 606
N8–H20 0.1067 0.1014 -1847
C9–H21 0.1071 0.1088 677
C9–H22 0.1081 0.1087 249
C10–H23 0.1095 0.1089 -133
C10–H24 0.1097 0.1092 -226
O13–H25 0.0960 0.0966 303